Relaxed molecules, computed positions (Å). Atoms in no particular order

18
C7H7NO2S
C -1.063 1.628 -0.469
N -2.857 -0.046 -0.333
H -1.821 2.379 -0.621
C -1.430 0.304 -0.297
C 0.848 -0.392 -0.067
C 1.236 0.939 -0.240
C -0.504 -0.710 -0.098
H 2.710 -1.358 -0.506
H -0.848 -1.726 0.027
H 0.610 2.960 -0.575
C 1.865 -1.466 0.172
C 0.292 1.936 -0.440
H 1.432 -2.451 0.013
H 2.288 1.191 -0.207
O -3.155 -1.222 -0.179
S 2.604 -1.387 1.834
O -3.658 0.858 -0.515
H 1.448 -1.440 2.504

Bonds of each atom but hydrogen, with their lengths:
C1: H3 1.078, C4 1.385, C12 1.390
N2: C4 1.470, O15 1.223, O17 1.221
C4: C1 1.385, N2 1.470, C7 1.388
C5: C6 1.397, C7 1.389, C11 1.498
C6: C5 1.397, C12 1.387, H14 1.082
C7: C4 1.388, C5 1.389, H9 1.080
C11: C5 1.498, H8 1.089, H13 1.088, S16 1.821
C12: C1 1.390, C6 1.387, H10 1.081
O15: N2 1.223
S16: C11 1.821, H18 1.337
O17: N2 1.221

Double bond: N2=O15
Aromatic bonds: C1:C4, C1:C12, C4:C7, C5:C6, C5:C7, C6:C12

SMILES: O=[N+]([O-])c1cccc(CS)c1

Atoms in the order of the SMILES: O15, N2, O17, C4, C1, C12, C6, C5, C11, S16, C7


22
C9H7NO5
H 0.434 3.011 -0.875
O -0.830 -2.766 1.926
N 1.139 -1.651 1.507
C 0.672 0.538 -3.008
H 1.769 -2.333 1.900
H 0.245 1.207 1.199
C -0.821 -0.622 0.773
C 1.581 -0.443 0.966
O -2.160 1.158 1.643
C 0.461 0.843 -0.853
C 0.639 1.877 -2.819
H -2.452 -1.806 2.009
H 0.702 2.630 -3.584
C -0.216 -1.824 1.474
O 0.564 -0.117 -1.818
H -1.222 -0.989 -0.175
O 2.729 -0.113 0.885
O -2.846 -0.915 2.056
C -1.996 -0.024 1.542
C 0.342 0.346 0.536
C 0.500 2.079 -1.406
H 0.765 -0.084 -3.878

Bonds of each atom but hydrogen, with their lengths:
O2: C14 1.212
N3: H5 1.008, C8 1.395, C14 1.366
C4: C11 1.353, O15 1.363, H22 1.074
C7: C14 1.517, H16 1.093, C19 1.526, C20 1.532
C8: N3 1.395, O17 1.197, C20 1.531
O9: C19 1.198
C10: O15 1.365, C20 1.480, C21 1.355
C11: C4 1.353, H13 1.075, C21 1.434
C14: O2 1.212, N3 1.366, C7 1.517
O15: C4 1.363, C10 1.365
O17: C8 1.197
O18: H12 0.975, C19 1.334
C19: C7 1.526, O9 1.198, O18 1.334
C20: H6 1.091, C7 1.532, C8 1.531, C10 1.480
C21: H1 1.075, C10 1.355, C11 1.434

Double bonds: O2=C14, C8=O17, O9=C19
Aromatic bonds: C4:C11, C4:O15, C10:O15, C10:C21, C11:C21

SMILES: O=C(O)[C@@H]1C(=O)NC(=O)[C@H]1c1ccco1

Atoms in the order of the SMILES: O9, C19, O18, C7, C14, O2, N3, C8, O17, C20, C10, C21, C11, C4, O15


19
C5H10N2OS
H -0.972 -0.745 0.335
C 0.463 0.794 -0.145
S -0.642 2.196 0.227
N 1.771 1.201 0.323
H 2.142 1.945 -0.253
H -2.782 2.627 -0.615
C 0.036 -0.439 0.635
O 0.967 -1.457 0.364
H 1.390 -3.393 0.757
H -0.347 -3.027 0.681
H 0.605 -2.530 2.100
C -2.087 1.805 -0.778
C 0.629 -2.664 1.016
H -1.830 1.757 -1.832
H 2.398 0.406 0.279
N 0.370 0.314 -2.735
H 0.034 -0.174 1.696
H -2.560 0.880 -0.460
C 0.419 0.507 -1.595

Bonds of each atom but hydrogen, with their lengths:
C2: S3 1.823, N4 1.448, C7 1.520, C19 1.479
S3: C2 1.823, C12 1.803
N4: C2 1.448, H5 1.011, H15 1.013
C7: H1 1.095, C2 1.520, O8 1.406, H17 1.094
O8: C7 1.406, C13 1.413
C12: S3 1.803, H6 1.089, H14 1.086, H18 1.086
C13: O8 1.413, H9 1.085, H10 1.094, H11 1.093
N16: C19 1.157
C19: C2 1.479, N16 1.157

Triple bond: N16#C19

SMILES: COC[C@@](N)(C#N)SC

Atoms in the order of the SMILES: C13, O8, C7, C2, N4, C19, N16, S3, C12


19
C6H10O3
C 0.035 0.730 0.279
H -0.058 2.534 2.991
O 1.542 -2.093 0.058
O -0.386 1.144 1.562
H -0.092 1.550 -0.439
H -2.312 0.425 0.806
C -0.613 -0.857 -1.516
O -2.220 -0.047 -0.028
C 0.347 -1.681 -1.962
C 1.327 -2.366 -1.104
H 0.174 3.126 1.330
H 1.394 2.068 2.077
C -0.859 -0.437 -0.104
C 0.323 2.279 2.007
H 0.395 -1.914 -3.018
H 1.883 -3.185 -1.589
H 1.080 0.413 0.292
H -1.311 -0.432 -2.228
H -0.649 -1.259 0.585

Bonds of each atom but hydrogen, with their lengths:
C1: O4 1.412, H5 1.097, C13 1.519, H17 1.092
O3: C10 1.213
O4: C1 1.412, C14 1.410
C7: C9 1.341, C13 1.494, H18 1.084
O8: H6 0.963, C13 1.418
C9: C7 1.341, C10 1.472, H15 1.082
C10: O3 1.213, C9 1.472, H16 1.102
C13: C1 1.519, C7 1.494, O8 1.418, H19 1.093
C14: H2 1.086, O4 1.410, H11 1.095, H12 1.094

Double bonds: O3=C10, C7=C9

SMILES: COC[C@@H](O)/C=C\C=O

Atoms in the order of the SMILES: C14, O4, C1, C13, O8, C7, C9, C10, O3


23
C10H11NO
C 0.435 -0.340 0.149
H 0.029 -2.191 -0.927
O -0.038 1.755 -0.973
N -0.077 -3.344 2.395
H -0.009 3.567 -1.976
C 0.615 2.794 -1.568
C -1.770 -1.449 0.034
H 2.705 3.272 -1.901
H -2.495 -0.674 -0.219
H -0.653 -0.776 -1.714
C -0.468 -1.239 -0.748
C 2.152 1.364 -0.828
H 3.087 0.884 -0.596
C -1.366 -1.241 1.501
H -1.011 0.851 1.240
C -0.662 -2.420 2.016
C 1.954 2.611 -1.510
C 0.919 0.888 -0.526
H 1.318 -0.905 0.445
H 0.195 0.100 2.293
H -2.230 -2.418 -0.145
H -2.219 -1.045 2.150
C -0.412 -0.045 1.403

Bonds of each atom but hydrogen, with their lengths:
C1: C11 1.558, C18 1.483, H19 1.089, C23 1.542
O3: C6 1.364, C18 1.367
N4: C16 1.157
C6: O3 1.364, H5 1.074, C17 1.353
C7: H9 1.091, C11 1.533, C14 1.536, H21 1.087
C11: C1 1.558, H2 1.089, C7 1.533, H10 1.087
C12: H13 1.076, C17 1.435, C18 1.356
C14: C7 1.536, C16 1.467, H22 1.090, C23 1.533
C16: N4 1.157, C14 1.467
C17: C6 1.353, H8 1.074, C12 1.435
C18: C1 1.483, O3 1.367, C12 1.356
C23: C1 1.542, C14 1.533, H15 1.090, H20 1.087

Triple bond: N4#C16
Aromatic bonds: O3:C6, O3:C18, C6:C17, C12:C17, C12:C18

SMILES: N#C[C@@H]1CC[C@@H](c2ccco2)C1

Atoms in the order of the SMILES: N4, C16, C14, C7, C11, C1, C18, C12, C17, C6, O3, C23


22
C8H9NO3S
N 0.053 0.305 1.602
H -1.610 -2.887 2.058
H -0.750 1.276 -4.071
C -0.272 0.128 0.340
H -0.262 2.624 -2.910
H -0.077 -3.807 1.987
C -0.362 0.669 -2.097
H 1.019 1.530 2.943
C 0.043 0.980 -0.722
C -0.548 -2.838 1.843
H -0.060 -2.064 2.427
H 1.086 2.805 -1.146
S -0.353 -2.438 0.146
C 1.131 2.335 0.947
O -1.048 -0.991 0.055
O -1.187 -3.277 -0.635
C 0.775 2.114 -0.375
C -0.457 1.573 -3.075
H -0.605 -0.365 -2.301
C 0.753 1.403 1.902
H 1.704 3.205 1.232
O 1.030 -2.280 -0.151

Bonds of each atom but hydrogen, with their lengths:
N1: C4 1.315, C20 1.336
C4: N1 1.315, C9 1.397, O15 1.391
C7: C9 1.467, C18 1.335, H19 1.082
C9: C4 1.397, C7 1.467, C17 1.394
C10: H2 1.085, H6 1.087, H11 1.085, S13 1.754
S13: C10 1.754, O15 1.608, O16 1.418, O22 1.423
C14: C17 1.387, C20 1.387, H21 1.080
O15: C4 1.391, S13 1.608
O16: S13 1.418
C17: C9 1.394, H12 1.081, C14 1.387
C18: H3 1.080, H5 1.082, C7 1.335
C20: N1 1.336, H8 1.082, C14 1.387
O22: S13 1.423

Double bonds: C7=C18, S13=O16, S13=O22
Aromatic bonds: N1:C4, N1:C20, C4:C9, C9:C17, C14:C17, C14:C20

SMILES: C=Cc1cccnc1OS(C)(=O)=O

Atoms in the order of the SMILES: C18, C7, C9, C17, C14, C20, N1, C4, O15, S13, C10, O16, O22


33
C12H15F3O3
C 0.900 0.425 -2.889
C -1.460 0.540 -0.614
C -4.245 -1.737 0.518
H 1.756 1.041 3.776
H 2.586 2.218 2.732
C 1.369 1.412 0.578
F -4.672 -1.334 1.726
F -4.285 -3.073 0.520
H 0.826 2.320 2.964
O 1.948 -0.670 -0.561
O 1.087 1.169 -1.694
F -5.153 -1.312 -0.370
C -2.731 0.041 -0.371
O 1.476 0.735 1.800
H 0.564 2.154 0.602
C -1.754 -1.961 0.554
H 0.392 -2.027 0.571
C -0.330 -0.206 -0.281
H 0.871 1.151 -3.695
C 1.671 1.632 2.870
H 1.723 -0.271 -3.052
C 1.044 0.396 -0.517
C -2.875 -1.213 0.212
H 3.499 0.467 -1.355
H -1.338 1.510 -1.077
H -0.036 -0.135 -2.869
C 3.316 -0.298 -0.598
H -3.604 0.617 -0.640
H 3.650 0.059 0.377
H 3.866 -1.198 -0.856
C -0.483 -1.456 0.307
H 2.299 1.933 0.327
H -1.875 -2.934 1.008

Bonds of each atom but hydrogen, with their lengths:
C1: O11 1.420, H19 1.085, H21 1.090, H26 1.091
C2: C13 1.387, C18 1.394, H25 1.082
C3: F7 1.343, F8 1.337, F12 1.339, C23 1.498
C6: O14 1.401, H15 1.095, C22 1.529, H32 1.095
F7: C3 1.343
F8: C3 1.337
O10: C22 1.398, C27 1.418
O11: C1 1.420, C22 1.409
F12: C3 1.339
C13: C2 1.387, C23 1.390, H28 1.080
O14: C6 1.401, C20 1.410
C16: C23 1.390, C31 1.390, H33 1.081
C18: C2 1.394, C22 1.519, C31 1.390
C20: H4 1.085, H5 1.095, H9 1.094, O14 1.410
C22: C6 1.529, O10 1.398, O11 1.409, C18 1.519
C23: C3 1.498, C13 1.390, C16 1.390
C27: O10 1.418, H24 1.092, H29 1.091, H30 1.086
C31: C16 1.390, H17 1.078, C18 1.390

Aromatic bonds: C2:C13, C2:C18, C13:C23, C16:C23, C16:C31, C18:C31

SMILES: COCC(OC)(OC)c1ccc(C(F)(F)F)cc1

Atoms in the order of the SMILES: C20, O14, C6, C22, O11, C1, O10, C27, C18, C2, C13, C23, C3, F12, F7, F8, C16, C31


18
C6H9NO2
H 2.471 -0.445 -1.085
C 1.232 0.909 0.132
O -0.116 -0.594 -1.110
C -2.440 -1.651 0.056
C -1.977 -0.773 1.176
N -0.795 -0.041 1.007
H 2.128 2.630 -0.936
H -2.605 -1.064 -0.844
H 3.434 0.684 -0.004
C 2.518 0.485 -0.540
H 1.308 1.414 1.084
H 1.193 1.462 -1.998
H -1.676 -2.385 -0.191
C 1.749 1.632 -1.089
H -3.355 -2.137 0.378
O -2.566 -0.659 2.227
C 0.062 0.019 -0.079
H -0.566 0.513 1.817

Bonds of each atom but hydrogen, with their lengths:
C2: C10 1.512, H11 1.080, C14 1.510, C17 1.485
O3: C17 1.213
C4: C5 1.497, H8 1.087, H13 1.088, H15 1.085
C5: C4 1.497, N6 1.401, O16 1.210
N6: C5 1.401, C17 1.385, H18 1.008
C10: H1 1.079, C2 1.512, H9 1.080, C14 1.486
C14: C2 1.510, H7 1.078, C10 1.486, H12 1.079
O16: C5 1.210
C17: C2 1.485, O3 1.213, N6 1.385

Double bonds: O3=C17, C5=O16

SMILES: CC(=O)NC(=O)C1CC1

Atoms in the order of the SMILES: C4, C5, O16, N6, C17, O3, C2, C14, C10